Bonds broken and formed, calculated (gas phase, 298.15 K, bond dissociation enthalpies in kJ/mol, from a machine-learned potential, ±1.8 kJ/mol)

SC1CCO1 + N -> NS + C1COC1: ΔH 79 kJ/mol
  broken: S-C in SC1CCO1 306, N-H in N 449
  formed: S-N in NS 279, C-H in C1COC1 397